## Calculated reaction energies (isolated molecules, 298.15 K, ±3 kJ/mol)

| reaction | type | ΔH (kJ/mol) |
| --- | --- | --- |
| NCN1CC(Cl)OC([N+](=O)[O-])C1 + hydrogen chloride, Cl ⇌ NCN1CCOC([N+](=O)[O-])C1 + chlorine, ClCl | reverse of the chlorination of a saturated carbon | 111 |
| NCN1CCOC(N)C1 + 2 water, O ⇌ NCN1CCOC([N+](=O)[O-])C1 + 3 hydrogen, [H][H] | reverse of the reduction of the nitro group with hydrogen | 457 |
| NC(Cl)N1CCOC([N+](=O)[O-])C1 + hydrogen chloride, Cl ⇌ NCN1CCOC([N+](=O)[O-])C1 + chlorine, ClCl | reverse of the chlorination of a saturated carbon | 136 |
| NN1CCOC(C(=O)O)C1Cl + hydrogen chloride, Cl ⇌ NN1CCOC(C(=O)O)C1 + chlorine, ClCl | reverse of the chlorination of a saturated carbon | 138 |
| CC1CN(N)CCO1 + formic acid, O=CO ⇌ NN1CCOC(C(=O)O)C1 + methane, C | reverse of the exchange of groups with methane | -24 |
| NN1CCOC(Cl)(C(=O)O)C1 + hydrogen chloride, Cl ⇌ NN1CCOC(C(=O)O)C1 + chlorine, ClCl | reverse of the chlorination of a saturated carbon | 117 |
| NN1CCOCC1 + carbon dioxide, O=C=O ⇌ NN1CCOC(C(=O)O)C1 | reverse of the loss of carbon dioxide | 26 |
| formaldehyde, C=O + CC1CN(N)CCO1 ⇌ NN1CCOC(C=O)C1 + methane, C | reverse of the exchange of groups with methane | -31 |
| N#CC(O)C1CN(N)CCO1 ⇌ NN1CCOC(C=O)C1 + hydrogen cyanide, C#N | reverse of the addition of hydrogen cyanide to the carbonyl group | 64 |
| CN=CC1CN(N)CCO1 + water, O ⇌ NN1CCOC(C=O)C1 + methylamine, CN | reverse of the imine formation with methylamine | 23 |
| NN1CC(C=O)OCC1Cl + hydrogen chloride, Cl ⇌ NN1CCOC(C=O)C1 + chlorine, ClCl | reverse of the chlorination of a saturated carbon | 142 |
| NN1CC(Cl)OCC1Cl + hydrogen chloride, Cl ⇌ NN1CCOC(Cl)C1 + chlorine, ClCl | reverse of the chlorination of a saturated carbon | 145 |
| NN1CCOC(Cl)(Cl)C1 + hydrogen chloride, Cl ⇌ NN1CCOC(Cl)C1 + chlorine, ClCl | reverse of the chlorination of a saturated carbon | 116 |
| NN1C=COCC1 + hydrogen chloride, Cl ⇌ NN1CCOC(Cl)C1 | reverse of the loss of hydrogen chloride | -57 |
| NN1CCOC(O)C1 + hydrogen chloride, Cl ⇌ NN1CCOC(Cl)C1 + water, O | reverse of the exchange of chlorine for hydroxyl | 1 |